Heats of reaction, computed (isolated molecules, 298.15 K, from a machine-learned potential, ±2 kJ/mol)

reaction: type | heat of reaction (kJ/mol) | Gibbs energy of reaction (kJ/mol)
CC(=O)C=CBr + O = CC(O)(O)C=CBr: hydration of the carbonyl group | -16 | 33
CC(=O)C=CC(=O)OO + [H][H] = CC(=O)C=CC(=O)O + O: reduction of the hydroperoxide with hydrogen | -328 | -339